## Reaction enthalpies from bond strengths (computed, isolated molecules, 298.15 K, bond dissociation enthalpies in kcal/mol, ±0.6 kcal/mol)

O=C(O)C(NCO)OC(F)(F)F + S (hydrogen sulfide) → O=C(O)C(NS)OC(F)(F)F + CO (methanol); broken N-C in O=C(O)C(NCO)OC(F)(F)F 87.6, S-H in S (hydrogen sulfide) 90.9; formed N-S in O=C(O)C(NS)OC(F)(F)F 68.1, C-H in CO (methanol) 96.0; ΔH 178.5 - 164.1 = 14.4 kcal/mol

O=C(O)CCC(O)c1ccccc1 + ClCl (chlorine) → O=C(O)CC(Cl)C(O)c1ccccc1 + Cl (hydrogen chloride); broken C-H in O=C(O)CCC(O)c1ccccc1 99.8, Cl-Cl in ClCl (chlorine) 57.8; formed C-Cl in O=C(O)CC(Cl)C(O)c1ccccc1 83.9, H-Cl in Cl (hydrogen chloride) 103.0; ΔH 157.6 - 186.9 = -29.3 kcal/mol